# Calculated conformers (isolated molecules, atoms numbered as in the SMILES, hydrogens last, from a machine-learned potential, ±0.1 kcal/mol)

## CCC[P@H]CCl

conformer,shape,ΔE (kcal/mol)
1,C1-C2-C3-P4 -177°; C2-C3-P4-C5 -69°; C3-P4-C5-Cl6 -47°,0.00
2,C1-C2-C3-P4 -65°; C2-C3-P4-C5 -69°; C3-P4-C5-Cl6 -48°,0.68
3,C1-C2-C3-P4 -65°; C2-C3-P4-C5 179°; C3-P4-C5-Cl6 -52°,0.80
4,C1-C2-C3-P4 65°; C2-C3-P4-C5 168°; C3-P4-C5-Cl6 -52°,1.03
5,C1-C2-C3-P4 180°; C2-C3-P4-C5 171°; C3-P4-C5-Cl6 76°,1.56

16
CCC[P@H]CCl conformer 1, 0.00 kcal/mol
C 2.09 -0.56 -0.96
C 1.05 0.27 -0.23
C -0.35 0.04 -0.80
P -1.61 1.11 0.01
C -1.69 0.37 1.70
Cl -1.80 -1.41 1.78
H 1.86 -1.63 -0.87
H 3.09 -0.40 -0.54
H 2.13 -0.31 -2.02
H 1.30 1.33 -0.30
H 1.05 0.01 0.83
H -0.37 0.29 -1.86
H -0.63 -1.01 -0.71
H -2.77 0.46 -0.49
H -0.80 0.66 2.26
H -2.56 0.77 2.21

16
CCC[P@H]CCl conformer 2, 0.68 kcal/mol
C 0.80 -1.63 1.12
C 0.94 -0.15 0.82
C -0.40 0.59 0.79
P -1.50 0.03 -0.58
C -0.59 0.67 -2.05
Cl -0.04 2.38 -1.96
H 0.32 -1.79 2.09
H 1.78 -2.11 1.16
H 0.21 -2.14 0.37
H 1.46 -0.00 -0.13
H 1.57 0.32 1.58
H -0.94 0.41 1.72
H -0.23 1.67 0.71
H -2.44 1.08 -0.50
H 0.29 0.06 -2.22
H -1.24 0.59 -2.92

16
CCC[P@H]CCl conformer 3, 0.80 kcal/mol
C -1.00 0.85 1.81
C -0.90 -0.57 1.27
C 0.14 -0.71 0.16
P -0.29 0.25 -1.35
C 1.16 -0.13 -2.42
Cl 2.77 0.17 -1.70
H -1.68 0.89 2.66
H -1.37 1.54 1.06
H -0.03 1.21 2.14
H -0.64 -1.25 2.08
H -1.87 -0.89 0.89
H 0.21 -1.75 -0.16
H 1.13 -0.42 0.52
H 0.15 1.53 -0.94
H 1.12 -1.18 -2.70
H 1.10 0.48 -3.32

16
CCC[P@H]CCl conformer 4, 1.03 kcal/mol
C -1.47 -0.05 -1.85
C -0.78 0.98 -0.96
C -0.30 0.40 0.38
P 1.02 -0.87 0.17
C 1.60 -1.06 1.90
Cl 2.03 0.44 2.77
H -0.80 -0.86 -2.13
H -1.84 0.42 -2.77
H -2.32 -0.49 -1.33
H -1.46 1.80 -0.75
H 0.07 1.41 -1.49
H 0.05 1.20 1.03
H -1.14 -0.09 0.88
H 2.05 0.00 -0.25
H 0.82 -1.55 2.49
H 2.48 -1.69 1.91

## COc1ccc([C@H](Cc2ccco2)N=O)cc1

conformer,shape,ΔE (kcal/mol)
1,C1-O2-C3-C4 0°; C5-C6-C7-C8 -110°; C6-C7-C8-C9 62°; C7-C8-C9-C10 -115°; C6-C7-N14-O15 113°,0.00
2,C1-O2-C3-C4 -180°; C5-C6-C7-C8 64°; C6-C7-C8-C9 59°; C7-C8-C9-C10 -110°; C6-C7-N14-O15 -128°,0.04
3,C1-O2-C3-C4 179°; C5-C6-C7-C8 -112°; C6-C7-C8-C9 59°; C7-C8-C9-C10 -112°; C6-C7-N14-O15 -129°,0.15
4,C1-O2-C3-C4 -1°; C5-C6-C7-C8 -126°; C6-C7-C8-C9 175°; C7-C8-C9-C10 108°; C6-C7-N14-O15 -117°,0.40
5,C1-O2-C3-C4 0°; C5-C6-C7-C8 55°; C6-C7-C8-C9 173°; C7-C8-C9-C10 -3°; C6-C7-N14-O15 -108°,0.83

## C=CO[C@H](/C=C/NC(C)=O)[S@@](C)=O

conformer,shape,ΔE (kcal/mol)
1,C1-C2-O3-C4 -7°; C2-O3-C4-C5 -158°; O3-C4-C5-C6 2°; C5-C6-N7-C8 180°; C6-N7-C8-C9 177°,0.00
2,C1-C2-O3-C4 4°; C2-O3-C4-C5 -79°; O3-C4-C5-C6 164°; C5-C6-N7-C8 -8°; C6-N7-C8-C9 -174°,0.60
3,C1-C2-O3-C4 -5°; C2-O3-C4-C5 -158°; O3-C4-C5-C6 158°; C5-C6-N7-C8 -9°; C6-N7-C8-C9 -174°,0.78
4,C1-C2-O3-C4 11°; C2-O3-C4-C5 -88°; O3-C4-C5-C6 -1°; C5-C6-N7-C8 -176°; C6-N7-C8-C9 -1°,1.26
5,C1-C2-O3-C4 -7°; C2-O3-C4-C5 -157°; O3-C4-C5-C6 3°; C5-C6-N7-C8 -179°; C6-N7-C8-C9 0°,1.42

## C=CO[C@H](/C=C\c1ccc(N)cc1)C(C)C

conformer,shape,ΔE (kcal/mol)
1,C1-C2-O3-C4 172°; C2-O3-C4-C5 -71°; O3-C4-C5-C6 133°; C5-C6-C7-C8 37°; C9-C10-N11-H25 156°,0.00
2,C1-C2-O3-C4 3°; C2-O3-C4-C5 -74°; O3-C4-C5-C6 171°; C5-C6-C7-C8 -43°; C9-C10-N11-H25 -156°,0.03
3,C1-C2-O3-C4 3°; C2-O3-C4-C5 -74°; O3-C4-C5-C6 151°; C5-C6-C7-C8 144°; C9-C10-N11-H25 156°,0.21
4,C1-C2-O3-C4 0°; C2-O3-C4-C5 -74°; O3-C4-C5-C6 154°; C5-C6-C7-C8 -87°; C9-C10-N11-H25 27°,0.80
5,C1-C2-O3-C4 162°; C2-O3-C4-C5 -77°; O3-C4-C5-C6 125°; C5-C6-C7-C8 96°; C9-C10-N11-H25 26°,1.32

## NN[C@H]1CCCC[C@@H]2NCC[C@H]12

conformer,shape,ΔE (kcal/mol)
1,H13-N1-N2-C3 86°; N1-N2-C3-C4 64°,0.00
2,H13-N1-N2-C3 -89°; N1-N2-C3-C4 -67°,0.41
3,H13-N1-N2-C3 -31°; N1-N2-C3-C4 64°,0.74
4,H13-N1-N2-C3 -31°; N1-N2-C3-C4 65°,1.33
5,H13-N1-N2-C3 85°; N1-N2-C3-C4 73°,2.26

## CC(=O)CC[P@H]c1ccccc1

conformer,shape,ΔE (kcal/mol)
1,C1-C2-C4-C5 -164°; C2-C4-C5-P6 69°; C4-C5-P6-C7 42°; C5-P6-C7-C8 -101°,0.00
2,C1-C2-C4-C5 -180°; C2-C4-C5-P6 -178°; C4-C5-P6-C7 51°; C5-P6-C7-C8 -108°,0.49
3,C1-C2-C4-C5 180°; C2-C4-C5-P6 -178°; C4-C5-P6-C7 -72°; C5-P6-C7-C8 -71°,0.66
4,C1-C2-C4-C5 166°; C2-C4-C5-P6 -76°; C4-C5-P6-C7 172°; C5-P6-C7-C8 -71°,1.15
5,C1-C2-C4-C5 -152°; C2-C4-C5-P6 97°; C4-C5-P6-C7 -57°; C5-P6-C7-C8 114°,1.15